Computed bond strengths of c1cc2c(cn1)OCC2 (gas phase, 298.15 K, ±0.02 eV)

bond: radicals formed; bond dissociation enthalpy (eV)
- C-H: [c]1cncc2c1CCO2 + [H] (hydrogen atom); 4.899
- C-H: [c]1nccc2c1OCC2 + [H] (hydrogen atom); 4.690
- C-H: [c]1cc2c(cn1)OCC2 + [H] (hydrogen atom); 4.676
- C-H: [CH]1Cc2ccncc2O1 + [H] (hydrogen atom); 4.101
- C-H: [CH]1COc2cnccc21 + [H] (hydrogen atom); 3.723